Tautomers (calculated, isolated molecules, 298.15 K, ±1.6 kJ/mol)

tautomer A: tautomer B; ΔH (A to B) (kJ/mol); ΔG (A to B) (kJ/mol); B at equilibrium (%)
- C#CC1CCC(=O)N1: C#CC1CC=C(O)N1; 109; 109; <1
- C#CC1CCC(=O)N1: C#CC1CCC(O)=N1; 47; 48; <1
- C#CCC1CCC(=O)N1: C#CCC1CCC(O)=N1; 47; 48; <1
- C#CCC1CCC(=O)N1: C#CCC1CC=C(O)N1; 109; 110; <1
- C=CC1CCC(=O)N1: C=CC1CCC(O)=N1; 51; 52; <1
- C=CC1CCC(=O)N1: C=CC1CC=C(O)N1; 113; 113; <1
- CC(C)C1CCC(=O)N1: CC(C)C1CC=C(O)N1; 111; 111; <1
- CC(C)C1CCC(=O)N1: CC(C)C1CCC(O)=N1; 47; 48; <1